One bond to hydrogen stretched or pressed: computed positions (Å) and forces (meV/Å, ±9); atoms in the order of the SMILES, hydrogens last

molecule	bond	relaxed length (Å)	length (Å)	force on H, away from its neighbour (meV/Å)	energy above the relaxed shape (meV)
C=CC[C@@H](C)N	N6–H17	1.014	0.892	7892	421

**C=CC[C@@H](C)N**

{"atoms": ["C", "C", "C", "C", "C", "N", "H", "H", "H", "H", "H", "H", "H", "H", "H", "H", "H"],
 "positions": [[-2.191, 0.059, 1.46], [-1.069, 0.71, 1.154], [0.225, 0.053, 0.799], [0.612, 0.279, -0.672], [1.983, -0.306, -0.96], [-0.344, -0.276, -1.625], [-3.106, 0.586, 1.69], [-2.215, -1.022, 1.501], [-1.082, 1.795, 1.125], [1.023, 0.445, 1.435], [0.158, -1.023, 0.982], [0.647, 1.357, -0.849], [2.74, 0.128, -0.309], [2.264, -0.127, -1.996], [1.974, -1.386, -0.792], [-1.284, 0.016, -1.385], [-0.337, -1.166, -1.568]],
 "forces": [[25.0, -7.0, -2.0], [-6.0, -2.0, 4.0], [-20.0, -28.0, -7.0], [7.0, 154.0, -47.0], [-13.0, -52.0, -22.0], [-231.0, 7618.0, -257.0], [-11.0, 6.0, 3.0], [-8.0, 1.0, -2.0], [1.0, 9.0, -1.0], [-1.0, 3.0, -8.0], [2.0, 0.0, 11.0], [26.0, 13.0, 25.0], [4.0, 5.0, 14.0], [-2.0, 3.0, 3.0], [11.0, 20.0, -4.0], [57.0, 142.0, -56.0], [157.0, -7885.0, 345.0]]}